# Bond lengths and angles, calculated (isolated molecules, atoms numbered as in the SMILES, hydrogens last)

## Cc1ccc(O)nn1

bond: length (Å)
C1-C2: 1.497
C2:C3: 1.409
C3:C4: 1.367
C4:C5: 1.401
C5-O6: 1.346
C5:N7: 1.315
N7:N8: 1.341
N8:C2: 1.324
C1-H9: 1.090
C1-H10: 1.090
C1-H11: 1.086
C3-H12: 1.081
C4-H13: 1.079
O6-H14: 0.965

angle: value (degrees)
C1-C2-C3: 121.3
C1-C2-N8: 116.8
C3-C2-N8: 121.9
C2-C3-C4: 118.6
C3-C4-C5: 115.9
C4-C5-O6: 118.7
C4-C5-N7: 124.0
O6-C5-N7: 117.3
C5-N7-N8: 119.8
N7-N8-C2: 119.8

## Cc1ccc(/C=N/C(=O)CCF)cc1

bond: length (Å)
C1-C2: 1.501
C2:C3: 1.392
C3:C4: 1.391
C4:C5: 1.393
C5-C6: 1.460
C6=N7: 1.278
N7-C8: 1.412
C8=O9: 1.208
C8-C10: 1.510
C10-C11: 1.509
C11-F12: 1.391
C5:C13: 1.399
C13:C14: 1.383
C14:C2: 1.401
C1-H15: 1.088
C1-H16: 1.089
C1-H17: 1.090
C3-H18: 1.082
C4-H19: 1.082
C6-H20: 1.093
C10-H21: 1.093
C10-H22: 1.087
C11-H23: 1.088
C11-H24: 1.088
C13-H25: 1.081
C14-H26: 1.083

angle: value (degrees)
C1-C2-C3: 121.2
C1-C2-C14: 120.2
C3-C2-C14: 118.5
C2-C3-C4: 120.7
C3-C4-C5: 120.4
C4-C5-C6: 119.1
C4-C5-C13: 119.2
C6-C5-C13: 121.7
C5-C6-N7: 122.9
C6-N7-C8: 115.8
N7-C8-O9: 123.2
N7-C8-C10: 113.7
O9-C8-C10: 123.1
C8-C10-C11: 112.8

## C[C@@H](CC(=O)O)Cc1ccccc1

bond: length (Å)
C1-C2: 1.523
C2-C3: 1.522
C3-C4: 1.504
C4=O5: 1.204
C4-O6: 1.350
C2-C7: 1.535
C7-C8: 1.504
C8:C9: 1.393
C9:C10: 1.392
C10:C11: 1.389
C11:C12: 1.392
C12:C13: 1.389
C13:C8: 1.397
C1-H14: 1.089
C1-H15: 1.092
C1-H16: 1.090
C2-H17: 1.092
C3-H18: 1.092
C3-H19: 1.093
O6-H20: 0.965
C7-H21: 1.094
C7-H22: 1.091
C9-H23: 1.083
C10-H24: 1.081
C11-H25: 1.081
C12-H26: 1.081
C13-H27: 1.083

angle: value (degrees)
C1-C2-C3: 110.2
C1-C2-C7: 111.3
C3-C2-C7: 110.5
C2-C3-C4: 113.4
C3-C4-O5: 126.1
C3-C4-O6: 111.6
O5-C4-O6: 122.3
C2-C7-C8: 112.7
C7-C8-C9: 121.7
C7-C8-C13: 119.7
C9-C8-C13: 118.6
C8-C9-C10: 120.8
C9-C10-C11: 120.1
C10-C11-C12: 119.6

## COC(=O)c1cccc(NCC2CC2)c1

bond: length (Å)
C1-O2: 1.430
O2-C3: 1.343
C3=O4: 1.207
C3-C5: 1.487
C5:C6: 1.390
C6:C7: 1.393
C7:C8: 1.384
C8:C9: 1.404
C9-N10: 1.388
N10-C11: 1.450
C11-C12: 1.499
C12-C13: 1.505
C13-C14: 1.505
C9:C15: 1.395
C15:C5: 1.395
C14-C12: 1.498
C1-H16: 1.084
C1-H17: 1.087
C1-H18: 1.087
C6-H19: 1.078
C7-H20: 1.081
C8-H21: 1.083
N10-H22: 1.008
C11-H23: 1.091
C11-H24: 1.099
C12-H25: 1.081
C13-H26: 1.081
C13-H27: 1.079
C14-H28: 1.080
C14-H29: 1.078
C15-H30: 1.079

angle: value (degrees)
C1-O2-C3: 114.2
O2-C3-O4: 122.9
O2-C3-C5: 112.6
O4-C3-C5: 124.5
C3-C5-C6: 121.9
C3-C5-C15: 116.9
C6-C5-C15: 121.1
C5-C6-C7: 118.6
C6-C7-C8: 120.7
C7-C8-C9: 120.9
C8-C9-N10: 119.5
C8-C9-C15: 118.5
N10-C9-C15: 122.0
C9-N10-C11: 120.1

## C#Cc1cccc(S(N)(=O)=O)c1CCO

bond: length (Å)
C1#C2: 1.207
C2-C3: 1.432
C3:C4: 1.399
C4:C5: 1.384
C5:C6: 1.388
C6:C7: 1.393
C7-S8: 1.771
S8-N9: 1.646
S8=O10: 1.433
S8=O11: 1.426
C7:C12: 1.402
C12-C13: 1.502
C13-C14: 1.533
C14-O15: 1.409
C12:C3: 1.406
C1-H16: 1.062
C4-H17: 1.080
C5-H18: 1.080
C6-H19: 1.079
N9-H20: 1.011
N9-H21: 1.011
C13-H22: 1.086
C13-H23: 1.091
C14-H24: 1.088
C14-H25: 1.095
O15-H26: 0.963

angle: value (degrees)
C1-C2-C3: 178.9
C2-C3-C4: 118.5
C2-C3-C12: 120.4
C4-C3-C12: 121.1
C3-C4-C5: 120.6
C4-C5-C6: 119.5
C5-C6-C7: 119.8
C6-C7-S8: 115.4
C6-C7-C12: 122.2
S8-C7-C12: 122.4
C7-S8-N9: 102.9
C7-S8-O10: 110.6
C7-S8-O11: 107.2
N9-S8-O10: 105.0